Computed electron affinities of radicals (isolated molecules, 298.15 K, machine-learned potential, ±0.5 kcal/mol)

radical: anion, electron affinity (kcal/mol)
CC([NH])(O)[Si](C)(C)C: CC([NH-])(O)[Si](C)(C)C, 33.0
CCC([NH])(O)C1CC1: CCC([NH-])(O)C1CC1, 35.9
CC([NH])(O)c1ccco1: CC([NH-])(O)c1ccco1, 38.3
CC(N)([O])[Si](C)(C)C: CC(N)([O-])[Si](C)(C)C, 40.8
CC([NH])(O)c1cccs1: CC([NH-])(O)c1cccs1, 42.0
CC([NH])(O)CO: CC([NH-])(O)CO, 43.4
CCC(N)(O)C[CH]C#N: CCC(N)(O)C[CH-]C#N, 44.1
CCC([NH])(O)CCC#N: CCC([NH-])(O)CCC#N, 47.8
CCC(N)([O])C1CC1: CCC(N)([O-])C1CC1, 52.1
CC(N)([O])c1ccco1: CC(N)([O-])c1ccco1, 54.4
CC(N)(O)C[O]: CC(N)(O)C[O-], 58.2
CC(N)([O])c1cccs1: CC(N)([O-])c1cccs1, 58.4
CC(N)([O])CO: CC(N)([O-])CO, 61.2
CCC(N)([O])CCC#N: CCC(N)([O-])CCC#N, 62.1